Conformers, calculated (gas phase, atoms numbered as in the SMILES, hydrogens last, machine-learned potential, ±0.1 kcal/mol)

N#CC[C@](N)(O)c1nncs1:

conformer: shape | ΔE (kcal/mol)
1: C2-C3-C4-N5 58°; C3-C4-N5-H14 -173°; C3-C4-O6-H16 -90°; C3-C4-C7-N8 89°; hydrogen bond O6-H···N8 2.18 Å | 0.00
2: C2-C3-C4-N5 -58°; C3-C4-N5-H14 -173°; C3-C4-O6-H16 -98°; C3-C4-C7-N8 92°; hydrogen bond O6-H···N8 2.11 Å | 0.08
3: C2-C3-C4-N5 -178°; C3-C4-N5-H14 -176°; C3-C4-O6-H16 -101°; C3-C4-C7-N8 104°; hydrogen bond O6-H···N8 2.09 Å | 0.92
4: C2-C3-C4-N5 63°; C3-C4-N5-H14 -178°; C3-C4-O6-H16 66°; C3-C4-C7-N8 -27° | 1.88
5: C2-C3-C4-N5 -60°; C3-C4-N5-H14 -30°; C3-C4-O6-H16 158°; C3-C4-C7-N8 -99° | 1.97

17
N#CC[C@](N)(O)c1nncs1 conformer 1, 0.00 kcal/mol
N -0.1489 3.3528 -1.9913
C -0.4590 2.4382 -1.3565
C -0.7910 1.2901 -0.5168
C 0.3669 0.2703 -0.4961
N 1.5554 0.9176 -0.0276
O 0.5397 -0.2794 -1.7828
C -0.0083 -0.8322 0.4663
N -0.6746 -1.8737 0.0707
N -0.9663 -2.7369 1.0919
C -0.5069 -2.2997 2.2271
S 0.3310 -0.8018 2.1468
H -1.6805 0.7979 -0.9056
H -0.9970 1.6436 0.4926
H 2.3409 0.2865 -0.1254
H 1.7524 1.7342 -0.5945
H -0.0213 -1.0631 -1.8473
H -0.6325 -2.8444 3.1488

17
N#CC[C@](N)(O)c1nncs1 conformer 2, 0.08 kcal/mol
N 2.7616 1.1649 1.0991
C 1.6094 1.1706 1.1899
C 0.1532 1.1517 1.3012
C -0.5616 0.7022 0.0110
N -0.1861 1.5751 -1.0602
O -1.9486 0.7357 0.2732
C -0.1664 -0.7117 -0.3450
N -0.8669 -1.7221 0.0775
N -0.3493 -2.9258 -0.3098
C 0.7331 -2.7685 -1.0152
S 1.2102 -1.1400 -1.2690
H -0.1377 0.4821 2.1085
H -0.2078 2.1499 1.5489
H -0.7388 1.3649 -1.8816
H -0.3672 2.5380 -0.8085
H -2.2250 -0.1646 0.4932
H 1.2881 -3.6023 -1.4133

17
N#CC[C@](N)(O)c1nncs1 conformer 3, 0.92 kcal/mol
N -2.4948 -1.4838 -1.3587
C -2.0834 -0.5038 -0.9053
C -1.5530 0.7204 -0.3131
C -0.0159 0.7940 -0.4076
N 0.3836 2.0072 0.2525
O 0.3666 0.7699 -1.7606
C 0.6148 -0.3784 0.3059
N 1.1140 -1.3772 -0.3552
N 1.5994 -2.3646 0.4563
C 1.4380 -2.0695 1.7114
S 0.6942 -0.5491 2.0116
H -1.9583 1.5765 -0.8528
H -1.8675 0.7842 0.7272
H 1.3853 2.1226 0.1594
H -0.0490 2.7996 -0.2064
H 0.6658 -0.1257 -1.9709
H 1.7602 -2.7222 2.5062

17
N#CC[C@](N)(O)c1nncs1 conformer 4, 1.88 kcal/mol
N -0.9234 3.3643 -1.5297
C -0.6086 2.6245 -0.6982
C -0.2268 1.5930 0.2632
C -0.1862 0.2350 -0.4555
N 0.8289 0.2734 -1.4715
O -1.4803 -0.1189 -0.9263
C 0.1621 -0.8394 0.5428
N 0.8562 -0.6152 1.6153
N 1.0904 -1.7545 2.3377
C 0.5621 -2.7987 1.7721
S -0.2888 -2.4840 0.3160
H -0.9611 1.5539 1.0640
H 0.7482 1.8128 0.6893
H 0.8608 -0.5998 -1.9804
H 0.6659 1.0272 -2.1283
H -1.7352 0.5130 -1.6068
H 0.6358 -3.7867 2.1965

C=CCc1ccc(OC(C)=O)s1:

1: C1-C2-C3-C4 -119°; C2-C3-C4-C5 -127°; C6-C7-O8-C9 -11°; C7-O8-C9-C10 -179° | 0.00
2: C1-C2-C3-C4 116°; C2-C3-C4-C5 -26°; C6-C7-O8-C9 98°; C7-O8-C9-C10 -180° | 0.25
3: C1-C2-C3-C4 5°; C2-C3-C4-C5 -97°; C6-C7-O8-C9 3°; C7-O8-C9-C10 179° | 0.26
4: C1-C2-C3-C4 -117°; C2-C3-C4-C5 33°; C6-C7-O8-C9 -12°; C7-O8-C9-C10 -179° | 0.44
5: C1-C2-C3-C4 -121°; C2-C3-C4-C5 80°; C6-C7-O8-C9 2°; C7-O8-C9-C10 179° | 0.90

NC[C@H]1N[C@H]1c1ccco1:

1: H11-N1-C2-C3 69°; N1-C2-C3-N4 -160°; N4-C5-C6-C7 -30° | 0.00
2: H11-N1-C2-C3 69°; N1-C2-C3-N4 -155°; N4-C5-C6-C7 -171° | 0.07
3: H11-N1-C2-C3 58°; N1-C2-C3-N4 -156°; N4-C5-C6-C7 -169° | 0.27
4: H11-N1-C2-C3 -87°; N1-C2-C3-N4 -28°; N4-C5-C6-C7 -50°; hydrogen bond N4-H···N1 2.30 Å | 0.68
5: H11-N1-C2-C3 60°; N1-C2-C3-N4 78°; N4-C5-C6-C7 -161° | 0.73

COC(=O)c1nc(C)c[nH]1:

1: C1-O2-C3-O4 0°; O2-C3-C5-N6 0° | 0.00
2: C1-O2-C3-O4 0°; O2-C3-C5-N6 180° | 1.92
3: C1-O2-C3-O4 -180°; O2-C3-C5-N6 0° | 5.09

18
COC(=O)c1nc(C)c[nH]1 conformer 1, 0.00 kcal/mol
C 2.9879 0.6739 -2.0063
O 1.7143 0.2716 -1.4885
C 1.5031 0.6285 -0.2276
O 2.2891 1.2439 0.4590
C 0.1938 0.1999 0.2835
N -0.7587 -0.4736 -0.3267
C -1.7590 -0.6086 0.6009
C -3.0249 -1.3246 0.2841
C -1.3890 -0.0031 1.7799
N -0.1415 0.5079 1.5607
H 3.0088 0.3136 -3.0276
H 3.0821 1.7561 -1.9760
H 3.7891 0.2286 -1.4227
H -3.5300 -0.8540 -0.5576
H -2.8215 -2.3590 0.0113
H -3.6976 -1.3182 1.1392
H -1.8971 0.1004 2.7211
H 0.4509 1.0167 2.1932

18
COC(=O)c1nc(C)c[nH]1 conformer 2, 1.92 kcal/mol
C 2.2663 0.6576 2.8536
O 1.1797 0.2485 2.0157
C 1.3420 0.5659 0.7109
O 2.3001 1.1383 0.2728
C 0.1803 0.1054 -0.0670
N 0.0104 0.2520 -1.3631
C -1.2005 -0.3244 -1.6423
C -1.7468 -0.3574 -3.0263
C -1.7590 -0.8223 -0.4883
N -0.8676 -0.5411 0.5085
H 2.3758 1.7384 2.8256
H 2.0068 0.3236 3.8513
H 3.1919 0.1963 2.5208
H -2.7090 -0.8645 -3.0509
H -1.8777 0.6530 -3.4097
H -1.0626 -0.8783 -3.6938
H -2.6854 -1.3348 -0.3036
H -0.9446 -0.7563 1.4858

18
COC(=O)c1nc(C)c[nH]1 conformer 3, 5.09 kcal/mol
C -2.2260 -0.7110 -1.5818
O -1.1383 -1.4208 -2.1926
C 0.1086 -1.3429 -1.7382
O 0.9904 -1.9568 -2.2932
C 0.4530 -0.5184 -0.5568
N -0.2808 0.2427 0.2356
C 0.5880 0.7543 1.1645
C 0.1266 1.6718 2.2418
C 1.8581 0.2884 0.9182
N 1.7543 -0.5168 -0.1769
H -2.0574 0.3600 -1.6188
H -3.0923 -0.9829 -2.1743
H -2.3561 -1.0161 -0.5493
H 0.9483 1.9317 2.9055
H -0.2783 2.5899 1.8189
H -0.6593 1.2036 2.8320
H 2.7922 0.4614 1.4204
H 2.4690 -1.0382 -0.6552

CSCN(C)C(=O)COC(C)=O:

1: C1-S2-C3-N4 65°; S2-C3-N4-C5 63°; C3-N4-C6-O7 -9°; N4-C6-C8-O9 -172°; C6-C8-O9-C10 70° | 0.00
2: C1-S2-C3-N4 62°; S2-C3-N4-C5 66°; C3-N4-C6-O7 -9°; N4-C6-C8-O9 -64°; C6-C8-O9-C10 137° | 2.16
3: C1-S2-C3-N4 -67°; S2-C3-N4-C5 -66°; C3-N4-C6-O7 5°; N4-C6-C8-O9 177°; C6-C8-O9-C10 178° | 3.55
4: C1-S2-C3-N4 -176°; S2-C3-N4-C5 80°; C3-N4-C6-O7 171°; N4-C6-C8-O9 178°; C6-C8-O9-C10 76° | 3.60

CSc1cccc(C(=O)NCN)c1:

1: C1-S2-C3-C4 177°; C6-C7-C8-O9 -159°; C7-C8-N10-C11 178°; C8-N10-C11-N12 71°; N10-C11-N12-H23 56° | 0.00
2: C1-S2-C3-C4 4°; C6-C7-C8-O9 -23°; C7-C8-N10-C11 -178°; C8-N10-C11-N12 -71°; N10-C11-N12-H23 63° | 0.61
3: C1-S2-C3-C4 50°; C6-C7-C8-O9 -20°; C7-C8-N10-C11 -177°; C8-N10-C11-N12 67°; N10-C11-N12-H23 58° | 1.23
4: C1-S2-C3-C4 -74°; C6-C7-C8-O9 20°; C7-C8-N10-C11 177°; C8-N10-C11-N12 -68°; N10-C11-N12-H23 -59° | 1.30
5: C1-S2-C3-C4 179°; C6-C7-C8-O9 -159°; C7-C8-N10-C11 176°; C8-N10-C11-N12 166°; N10-C11-N12-H23 -81° | 1.87